Bond lengths and angles of COC(=O)[C@@H]1C(=O)N[C@@H]1OC (calculated, gas phase, atoms numbered as in the SMILES, hydrogens last)

bond: length (Å)
C1-O2: 1.433
O2-C3: 1.331
C3=O4: 1.206
C3-C5: 1.503
C5-C6: 1.540
C6=O7: 1.197
C6-N8: 1.372
N8-C9: 1.440
C9-O10: 1.390
O10-C11: 1.423
C9-C5: 1.568

angle: value (degrees)
C1-O2-C3: 114.5
O2-C3-O4: 124.4
O2-C3-C5: 112.3
O4-C3-C5: 123.2
C3-C5-C6: 118.3
C3-C5-C9: 112.6
C6-C5-C9: 84.9
C5-C6-O7: 135.9
C5-C6-N8: 91.1
O7-C6-N8: 133.0
C6-N8-C9: 96.4
N8-C9-O10: 112.0
N8-C9-C5: 87.5
O10-C9-C5: 116.9